Computed acidities (gas phase, 298.15 K, ±1.9 kJ/mol)

O=S(=O)(O)COc1ccccc1

ion formed: atom, deprotonation enthalpy (kJ/mol)
O=S(=O)([O-])COc1ccccc1: O, 1305
O=S(=O)(O)[CH-]Oc1ccccc1: C, 1490

O=S(=O)(O)CS

O=S(=O)([O-])CS: O, 1311
O=S(=O)(O)C[S-]: S, 1352
O=S(=O)(O)[CH-]S: C, 1473

O=S(=O)(O)C[SiH3]

O=S(=O)([O-])C[SiH3]: O, 1316
O=S(=O)(O)[CH-][SiH3]: C, 1454

O=S(=O)(O)Cc1ccc(F)cc1

O=S(=O)([O-])Cc1ccc(F)cc1: O, 1312
O=S(=O)(O)[CH-]c1ccc(F)cc1: C, 1459

O=[N+]([O-])CS(=O)(=O)O

O=[N+]([O-])CS(=O)(=O)[O-]: O, 1273

O=[N+]([O-])c1ccc(CS(=O)(=O)O)cc1

O=[N+]([O-])c1ccc(CS(=O)(=O)[O-])cc1: O, 1284
O=[N+]([O-])c1ccc([CH-]S(=O)(=O)O)cc1: C, 1391

C#CCCS(C)(=O)=O

C#CCCS([CH2-])(=O)=O: C, 1516
C#CC[CH-]S(C)(=O)=O: C, 1522
[C-]#CCCS(C)(=O)=O: C, 1531

C=CCCS(C)(=O)=O

C=CCCS([CH2-])(=O)=O: C, 1527
C=CC[CH-]S(C)(=O)=O: C, 1531